Geometry (calculated, isolated molecules, Å, at the energy minimum)

17
C5H8N2OS
H 1.887 0.176 0.131
C -1.274 0.531 -3.338
C 0.820 0.056 0.151
O 0.245 -0.475 2.520
N -1.349 -0.036 -0.559
C 0.010 -0.244 1.222
N -1.258 -0.291 0.777
H -2.082 -0.492 1.311
H -1.913 1.281 -2.883
C 1.620 -0.397 2.872
H -1.112 0.762 -4.388
H 2.197 -1.139 2.320
S 0.353 0.546 -2.573
H 2.010 0.599 2.665
H -1.732 -0.448 -3.236
C -0.095 0.173 -0.928
H 1.674 -0.602 3.935

Structure: COc1cc(SC)n[nH]1

23
C8H14Si
Si -2.677 0.076 -0.305
H 0.952 2.382 2.064
C -0.688 1.107 1.436
H 0.148 -1.777 1.031
H 1.235 0.664 2.264
H -2.706 -1.377 -0.567
H 0.422 -0.832 -2.969
C 0.649 -0.927 -0.874
H 1.373 2.328 -0.252
C 0.985 -1.754 0.331
H -3.636 0.392 0.773
C 1.313 1.325 0.169
C -0.988 0.625 0.222
H 1.229 -2.776 0.048
H 0.929 -2.473 -2.283
H 0.100 0.973 -1.616
C 0.266 0.516 -0.638
H -3.087 0.769 -1.544
H -1.407 1.241 2.235
C 0.668 -1.439 -2.107
C 0.776 1.408 1.607
H 1.838 -1.336 0.867
H 2.307 0.884 0.108

Structure: C=C(C)[C@@H]1CCC=C1[SiH3]

46
C16H24ClF2NO2
C 2.043 -1.247 1.186
H -2.254 2.124 -2.816
H -1.937 -0.332 -2.146
H 2.480 -2.280 -0.653
C 0.664 1.370 0.693
H 1.813 0.866 -2.954
H -2.484 -3.087 -0.210
F 3.699 -2.519 2.274
H 2.414 -0.372 1.724
H 0.014 -1.046 1.901
H 3.815 -1.269 -0.069
H 1.750 1.421 0.632
H -0.017 2.305 -3.635
C -0.249 1.438 -3.014
H -3.088 0.638 -1.276
H 0.289 2.208 0.107
O 2.357 -0.247 -0.985
N -2.144 -2.206 -0.553
C 2.735 -1.342 -0.158
H -3.034 1.014 1.046
H 0.412 2.578 2.427
C -2.018 0.502 -1.452
H -1.532 -2.207 -1.348
H -1.875 2.184 0.455
O -2.620 -1.338 1.454
C 0.205 1.548 2.137
H 1.355 1.964 -1.677
C -1.470 1.741 -2.161
H 1.862 -2.396 3.031
C 1.016 1.098 -2.247
C 0.165 0.053 0.043
F 1.984 -3.597 1.454
H 0.206 -2.064 0.492
H -1.251 2.546 -1.456
H -0.489 0.621 -3.698
C 1.006 -0.080 -1.276
C 2.356 -2.435 2.060
C -2.099 -1.201 0.360
C -1.429 0.135 -0.070
C -1.969 1.201 0.921
Cl 0.495 -1.567 -2.263
C 0.543 -1.136 0.953
H -1.449 0.276 2.773
H -1.778 1.984 2.905
C -1.291 1.233 2.283
H 0.795 0.920 2.807

Structure: NC(=O)[C@@]12CCCC[C@@]13C[C@@H](C(F)F)CO[C@]3(Cl)CCCC2

24
C9H10N4O
C 0.289 -2.623 -1.776
H 0.186 3.755 1.767
C -1.114 -0.777 1.155
C -0.196 1.539 1.935
C -0.211 2.846 1.351
C -0.811 0.681 1.065
N 1.405 -2.929 -2.411
H 1.447 -0.374 0.453
H -1.714 -2.148 -0.297
H -0.436 -1.229 1.887
N -1.209 1.416 -0.032
N -1.025 -1.433 -0.142
C 2.529 -1.472 -1.055
H 0.216 1.271 2.894
N 2.556 -2.347 -2.054
C 1.391 -1.105 -0.339
H -0.732 4.427 -0.649
C 0.201 -1.705 -0.713
H -0.599 -3.137 -2.128
H -1.580 1.029 -0.881
H 3.488 -1.035 -0.812
C -0.833 2.711 0.138
O -1.117 3.576 -0.866
H -2.133 -0.938 1.510

Structure: Oc1ccc(CNc2ccnnc2)[nH]1

53
C15H30N2O4SSi
O 1.144 -4.215 1.796
C -0.019 -0.788 -1.011
H -0.776 -3.790 -1.938
H 0.522 -1.721 2.735
H -2.278 1.402 -3.586
Si -1.069 2.628 1.455
H -0.825 2.115 -2.894
H -0.154 0.289 -4.342
H 1.064 -1.166 -2.823
H 2.420 -5.419 0.953
C 0.486 -0.343 -2.401
C 1.185 0.967 1.110
N 0.966 -2.171 0.869
C -0.935 -2.003 -1.168
C 2.031 -0.008 0.305
C -1.440 1.216 -2.915
C -0.815 0.332 -0.287
C -0.001 1.504 0.308
H 0.812 0.489 2.016
H 1.153 0.510 -2.280
H -1.267 -0.823 -3.572
O -0.202 -3.030 -1.831
O 2.929 -5.159 0.172
H 0.466 2.619 3.432
H -3.146 1.258 1.568
H -1.266 -2.339 -0.183
H -1.979 0.745 2.792
H -1.320 -0.142 0.557
H -1.030 4.663 0.027
C -1.807 4.056 0.498
H 1.798 1.814 1.416
H 2.451 0.518 -0.552
H -0.112 2.869 -1.092
C -2.404 1.614 2.283
C 1.238 -1.210 -0.199
H -0.544 -2.666 2.005
H -1.821 -1.730 -1.739
H -2.507 3.725 -0.267
H 2.871 -0.368 0.903
H -2.342 4.709 1.190
C 1.481 -3.421 0.922
C -0.615 0.031 -3.386
C 2.516 -3.851 -0.108
H 1.867 -1.756 -0.898
H -0.537 4.066 3.379
C 0.040 3.370 2.767
H 0.862 3.929 2.318
H 3.370 -3.168 -0.066
S -2.214 0.932 -1.300
H 2.075 -3.793 -1.104
N 0.015 -1.829 1.860
O 0.589 2.323 -0.727
H -2.923 2.215 3.032

Structure: C[Si](C)(C)[C@@]1(O)CC[C@@H](N(N)C(=O)CO)[C@]2(CO)CCCS[C@@H]21

53
C15H30N2O4SSi
C -1.243 2.988 -1.034
H 2.647 -0.759 -3.783
H 0.278 -1.084 -3.306
H 3.412 0.418 0.183
C -0.220 -1.583 1.051
C 0.799 1.393 0.651
H -1.304 -0.163 -1.612
H 0.408 -3.108 -0.347
H -0.802 3.264 -3.143
C -3.793 -0.134 2.140
C -2.557 0.175 2.978
H -0.344 3.515 -0.715
C -1.581 1.877 -0.047
H 2.643 -3.655 -0.532
H -0.562 0.064 4.183
H 2.170 -3.610 -2.236
H 3.839 -3.275 -1.764
H -0.682 -2.306 1.725
N -0.213 0.271 3.252
H 4.400 -1.028 0.035
H 1.380 1.779 -0.187
C -1.071 -0.318 1.045
H 0.040 1.255 3.244
H 2.994 -1.045 1.087
O 0.192 -1.783 -2.648
C -0.134 -2.163 -0.352
H -3.722 -1.159 1.760
H -1.141 -2.385 -0.721
H 0.766 -1.370 1.460
H 4.190 -0.729 -2.938
H -1.964 1.977 -2.809
Si 2.428 -1.308 -1.353
C 3.373 -0.669 0.136
O -4.934 0.013 2.932
H -4.596 0.219 3.817
H -2.040 -0.589 0.621
O 0.505 2.460 1.560
C 3.136 -0.452 -2.858
H -1.792 2.312 0.929
H -2.059 3.715 -1.034
H 1.382 0.629 1.162
H 1.332 2.904 1.757
C -0.299 0.123 -1.272
O -2.704 0.421 4.173
C 0.494 -1.196 -1.355
H 3.080 0.633 -2.786
N -1.337 0.143 2.401
H -2.497 1.382 -0.389
C -1.056 2.464 -2.448
C -0.503 0.789 0.116
H -3.842 0.540 1.282
C 2.794 -3.137 -1.480
S 0.310 1.287 -2.534

Structure: C[Si](C)(C)[C@@]1(O)CC[C@@H](N(N)C(=O)CO)[C@]2(CO)CCCS[C@H]21